**Reaction enthalpies from bond strengths (computed, gas phase, 298.15 K, bond dissociation enthalpies in kJ/mol, ±2 kJ/mol)**

CN=C(CCC(=O)O)C(C)C + ammonia (N) -> methylamine (CN) + CC(C)C(=N)CCC(=O)O; broken C-N in CN=C(CCC(=O)O)C(C)C 303.6, N-H in ammonia (N) 448.6; formed C-N in methylamine (CN) 352.4, N-H in CC(C)C(=N)CCC(=O)O 382.8; ΔH 752.2 - 735.2 = 17.0 kJ/mol

CN=C(CCN)c1ccc(C#N)cc1 + chloromethane (CCl) -> CN=C(C)c1ccc(C#N)cc1 + NCCCl; broken C-C in CN=C(CCN)c1ccc(C#N)cc1 361.1, C-Cl in chloromethane (CCl) 349.7; formed C-C in CN=C(C)c1ccc(C#N)cc1 362.5, C-Cl in NCCCl 359.6; ΔH 710.8 - 722.1 = -11.3 kJ/mol